**Effects of one substituent, calculated (isolated molecules, 298.15 K, machine-learned potential, ±0.02 eV)**

**Bond dissociation enthalpy**

substituent	molecule	product	bond dissociation enthalpy (eV)
dimethylamino	Cc1ccc(N(C)C)o1	Cc1[c]cc(N(C)C)o1 + [H]	5.173
carbamoyl	Cc1ccc(C(N)=O)o1	Cc1[c]cc(C(N)=O)o1 + [H]	5.207
methoxycarbonyl	COC(=O)c1ccc(C)o1	COC(=O)c1c[c]c(C)o1 + [H]	5.207
trifluoromethyl	Cc1ccc(C(F)(F)F)o1	Cc1[c]cc(C(F)(F)F)o1 + [H]	5.224
cyano	Cc1ccc(C#N)o1	Cc1[c]cc(C#N)o1 + [H]	5.228

**Deprotonation enthalpy**

substituent	molecule	product	deprotonation enthalpy (eV)
acetyl	CC(=O)c1ccc2c(C(C)C)c[nH]c2c1	CC(=O)c1ccc2c(C(C)C)c[n-]c2c1	14.774
bromo	CC(C)c1c[nH]c2cc(Br)ccc12	CC(C)c1c[n-]c2cc(Br)ccc12	14.891
hydroxy	CC(C)c1c[nH]c2cc(O)ccc12	CC(C)c1c[n-]c2cc(O)ccc12	15.135
dimethylamino	CC(C)c1c[nH]c2cc(N(C)C)ccc12	CC(C)c1c[n-]c2cc(N(C)C)ccc12	15.180
ethyl	CCc1ccc2c(C(C)C)c[nH]c2c1	CCc1ccc2c(C(C)C)c[n-]c2c1	15.181

**Hydrogenation of the C=O bond with [H][H]**

substituent	molecule	product	reaction enthalpy (eV)
nitro	O=C(O)C(=O)C[N+](=O)[O-]	O=C(O)C(O)C[N+](=O)[O-]	-1.061
chloro	O=C(O)C(=O)CCl	O=C(O)C(O)CCl	-1.009
phenoxy	O=C(O)C(=O)COc1ccccc1	O=C(O)C(O)COc1ccccc1	-1.006
benzyl	O=C(O)C(=O)CCc1ccccc1	O=C(O)C(O)CCc1ccccc1	-0.874
4-aminophenyl	Nc1ccc(CC(=O)C(=O)O)cc1	Nc1ccc(CC(O)C(=O)O)cc1	-0.855